**Enthalpies of isomers of C11H11BrO2 (calculated, gas phase, 298.15 K, from a machine-learned potential, ±0.6 kcal/mol)**

isomer: enthalpy above the lowest of these (kcal/mol)
- COC(=O)c1cccc(/C=C/CBr)c1: 0.0
- COC(=O)C/C=C/c1cccc(Br)c1: 3.4